Conformers, computed (isolated molecules, atoms numbered as in the SMILES, hydrogens last, from a machine-learned potential, ±0.4 kJ/mol)

O=C(O)[C@H]1C[C@H](O)[C@@H]2NCC[C@@H]21:

conformer: shape | ΔE (kJ/mol)
1: O1-C2-O3-H13 1°; O1-C2-C4-C5 -101°; C5-C6-O7-H18 -140°; hydrogen bond O7-H···N9 2.00 Å | 0.00
2: O1-C2-O3-H13 0°; O1-C2-C4-C5 -14°; C5-C6-O7-H18 -142°; hydrogen bond O7-H···N9 2.02 Å | 1.62
3: O1-C2-O3-H13 1°; O1-C2-C4-C5 -97°; C5-C6-O7-H18 -78°; hydrogen bond O7-H···N9 2.12 Å | 5.23
4: O1-C2-O3-H13 1°; O1-C2-C4-C5 -97°; C5-C6-O7-H18 -84°; hydrogen bond O7-H···N9 2.11 Å | 6.58
5: O1-C2-O3-H13 -1°; O1-C2-C4-C5 -17°; C5-C6-O7-H18 -80°; hydrogen bond O7-H···N9 2.15 Å | 7.73

O=C1N[C@H](CCO)[C@H]1[SiH3]:

1: N3-C4-C5-C6 75°; C4-C5-C6-O7 -60°; C5-C6-O7-H16 -177° | 0.00
2: N3-C4-C5-C6 72°; C4-C5-C6-O7 -60°; C5-C6-O7-H16 -70° | 2.02
3: N3-C4-C5-C6 -172°; C4-C5-C6-O7 -62°; C5-C6-O7-H16 177° | 3.41